Reaction thermochemistry, calculated (isolated molecules, 298.15 K, ±0.5 to 1.1 kcal/mol)

{"reaction": "CC(=O)Nc1cc(N)cnc1[N+](=O)[O-] + O (water) → CC(=O)Nc1cncc(N)c1 + O[N+](=O)[O-] (nitric acid)", "delta_h_kcal_per_mol": 31.8}
{"reaction": "CC (ethane) + Nc1cncc(NC=O)c1 → CC(=O)Nc1cncc(N)c1 + C (methane)", "delta_h_kcal_per_mol": -8.7}
{"reaction": "COC1(Cl)COC(=O)C1C(=O)O + Cl (hydrogen chloride) → COC1COC(=O)C1C(=O)O + ClCl (chlorine)", "delta_h_kcal_per_mol": 28.9}
{"reaction": "COC1COC(=O)C1C + O=CO (formic acid) → COC1COC(=O)C1C(=O)O + C (methane)", "delta_h_kcal_per_mol": -7.3}
{"reaction": "CC1(Br)CC1CN → CC1=CC1CN + Br (hydrogen bromide)", "delta_h_kcal_per_mol": 39.8}
{"reaction": "CC1=CC1(Cl)CN + Cl (hydrogen chloride) → CC1=CC1CN + ClCl (chlorine)", "delta_h_kcal_per_mol": 36.8}
{"reaction": "C=Cc1ccc(C(Cl)c2ccccc2)nn1 + Cl (hydrogen chloride) → C=Cc1ccc(Cc2ccccc2)nn1 + ClCl (chlorine)", "delta_h_kcal_per_mol": 27.5}
{"reaction": "C=Cc1cc([N+](=O)[O-])c(Cc2ccccc2)nn1 + O (water) → C=Cc1ccc(Cc2ccccc2)nn1 + O[N+](=O)[O-] (nitric acid)", "delta_h_kcal_per_mol": 25.0}
{"reaction": "CCc1cccc(C(O)CCO)c1 → CCc1cccc(C(=O)CCO)c1 + [H][H] (hydrogen)", "delta_h_kcal_per_mol": 11.7}
{"reaction": "CCC(=O)c1cccc(CC)c1 + CO (methanol) → CCc1cccc(C(=O)CCO)c1 + C (methane)", "delta_h_kcal_per_mol": -7.7}
{"reaction": "CS(=O)(=O)c1nc(S)nc(F)c1Cl + Cl (hydrogen chloride) → CS(=O)(=O)c1cc(F)nc(S)n1 + ClCl (chlorine)", "delta_h_kcal_per_mol": 21.3}
{"reaction": "O=S(=O)(CCl)c1cc(F)nc(S)n1 + Cl (hydrogen chloride) → CS(=O)(=O)c1cc(F)nc(S)n1 + ClCl (chlorine)", "delta_h_kcal_per_mol": 22.6}
{"reaction": "CCc1nc(Br)nc(OC)c1[N+](=O)[O-] + O (water) → CCc1cc(OC)nc(Br)n1 + O[N+](=O)[O-] (nitric acid)", "delta_h_kcal_per_mol": 21.4}
{"reaction": "CCc1cc(OCCl)nc(Br)n1 + Cl (hydrogen chloride) → CCc1cc(OC)nc(Br)n1 + ClCl (chlorine)", "delta_h_kcal_per_mol": 28.2}
{"reaction": "CC(=O)NN1CCC(Cl)(C(F)(F)F)CC1 + Cl (hydrogen chloride) → CC(=O)NN1CCC(C(F)(F)F)CC1 + ClCl (chlorine)", "delta_h_kcal_per_mol": 27.5}
{"reaction": "CC (ethane) + O=CNN1CCC(C(F)(F)F)CC1 → CC(=O)NN1CCC(C(F)(F)F)CC1 + C (methane)", "delta_h_kcal_per_mol": -8.9}
{"reaction": "Sc1ccc2ccc(Cc3ccccc3)nc2c1Cl + Cl (hydrogen chloride) → Sc1ccc2ccc(Cc3ccccc3)nc2c1 + ClCl (chlorine)", "delta_h_kcal_per_mol": 28.0}
{"reaction": "O=[N+]([O-])c1cc2ccc(S)cc2nc1Cc1ccccc1 + O (water) → Sc1ccc2ccc(Cc3ccccc3)nc2c1 + O[N+](=O)[O-] (nitric acid)", "delta_h_kcal_per_mol": 26.7}
{"reaction": "OCC1COOC1Cl + Cl (hydrogen chloride) → OCC1COOC1 + ClCl (chlorine)", "delta_h_kcal_per_mol": 31.2}
{"reaction": "O=CC1COOC1 + [H][H] (hydrogen) → OCC1COOC1", "delta_h_kcal_per_mol": -19.3}
{"reaction": "COc1ccc(CC=NO)cc1Cl + Cl (hydrogen chloride) → COc1ccc(CC=NO)cc1 + ClCl (chlorine)", "delta_h_kcal_per_mol": 27.6}
{"reaction": "COc1ccc(CC=NO)c(Cl)c1 + Cl (hydrogen chloride) → COc1ccc(CC=NO)cc1 + ClCl (chlorine)", "delta_h_kcal_per_mol": 29.7}
{"reaction": "CN(C)C1NC1CO → CN(C)C1NC1C=O + [H][H] (hydrogen)", "delta_h_kcal_per_mol": 17.1}
{"reaction": "CN(C)C1NC1(Cl)C=O + Cl (hydrogen chloride) → CN(C)C1NC1C=O + ClCl (chlorine)", "delta_h_kcal_per_mol": 27.6}